Relaxed molecules, calculated positions (Å). Atoms in the order of the SMILES, hydrogens last

## C=CC[SiH2]Cc1ccc(N)cc1

atom x y z
C1 -1.553 -0.619 2.914
C2 -1.687 0.687 2.677
C3 -0.683 1.537 1.967
Si4 -1.328 2.158 0.317
C5 -1.581 0.735 -0.882
C6 -0.299 -0.019 -1.108
C7 0.715 0.506 -1.912
C8 1.917 -0.163 -2.093
C9 2.148 -1.388 -1.466
N10 3.384 -2.034 -1.594
C11 1.145 -1.920 -0.658
C12 -0.057 -1.243 -0.486
H13 -2.329 -1.181 3.414
H14 -0.658 -1.151 2.619
H15 -2.600 1.183 2.994
H16 -0.429 2.412 2.572
H17 0.240 0.978 1.796
H18 -2.609 2.871 0.537
H19 -0.357 3.112 -0.265
H20 -1.967 1.135 -1.822
H21 -2.346 0.069 -0.478
H22 0.561 1.457 -2.407
H23 2.686 0.269 -2.720
H24 3.341 -3.029 -1.449
H25 3.867 -1.820 -2.450
H26 1.304 -2.869 -0.161
H27 -0.825 -1.677 0.142

## FC(F)[C@@H](Cl)Cc1ccc(Cl)cc1

atom x y z
F1 -2.984 1.827 1.404
C2 -2.898 0.482 1.592
F3 -3.810 -0.095 0.777
C4 -1.495 0.041 1.232
Cl5 -1.296 -1.649 1.765
C6 -1.197 0.194 -0.254
C7 0.260 -0.002 -0.565
C8 0.742 -1.225 -1.023
C9 2.096 -1.411 -1.279
C10 2.973 -0.357 -1.072
Cl11 4.661 -0.577 -1.390
C12 2.521 0.873 -0.617
C13 1.164 1.042 -0.368
H14 -3.164 0.258 2.624
H15 -0.801 0.633 1.827
H16 -1.811 -0.514 -0.808
H17 -1.507 1.199 -0.544
H18 0.054 -2.046 -1.178
H19 2.468 -2.361 -1.634
H20 3.219 1.683 -0.467
H21 0.806 2.003 -0.021

C4 [C@@H]: H15, Cl5, C6 clockwise seen from C2

## FC(F)(F)c1ccc(/C=N\CBr)cc1

atom x y z
F1 -3.877 -0.159 0.818
C2 -3.369 0.380 -0.294
F3 -3.762 1.658 -0.336
F4 -3.950 -0.238 -1.331
C5 -1.874 0.258 -0.348
C6 -1.154 1.114 -1.176
C7 0.221 0.976 -1.265
C8 0.893 0.007 -0.516
C9 2.365 -0.076 -0.671
N10 3.282 -0.268 0.197
C11 2.938 -0.392 1.585
Br12 3.012 -2.268 2.119
C13 0.156 -0.858 0.297
C14 -1.226 -0.733 0.376
H15 -1.667 1.878 -1.742
H16 0.787 1.632 -1.915
H17 2.719 0.086 -1.688
H18 3.703 0.090 2.182
H19 1.945 -0.039 1.858
H20 0.652 -1.644 0.846
H21 -1.794 -1.404 1.003

C9=N10 Z: C8 and C11 on the same side